Reaction energies (calculated, isolated molecules, 298.15 K, machine-learned potential, ±0.7 kcal/mol):

reaction: reaction enthalpy (kcal/mol) | ΔG (kcal/mol)
CN(C)CNC(=O)OCC(N)=O + ClCl (chlorine) ⇌ CN(C)CNC(=O)OC(Cl)C(N)=O + Cl (hydrogen chloride): -25.6 | -25.1
CN(C)CNC(=O)OCC(N)=O + C (methane) ⇌ CCOC(=O)NCN(C)C + NC=O (formamide): 7.1 | 4.0
CN(C)CNC(=O)OCC1CC1 + O (water) ⇌ CN(C)CN + O=C(O)OCC1CC1: 8.3 | 6.7
CN(C)CNC(=O)OCC1CC1 + ClCl (chlorine) ⇌ CN(CCl)CNC(=O)OCC1CC1 + Cl (hydrogen chloride): -32.7 | -32.1
CN(C)CNC(=O)OCF + ClCl (chlorine) ⇌ CN(CCl)CNC(=O)OCF + Cl (hydrogen chloride): -32.2 | -31.6
CN(C)CNC(=O)OCF + O (water) ⇌ CN(C)CN + O=C(O)OCF: 10.0 | 8.7